## Computed enthalpies of isomers (isolated molecules, 298.15 K)

### C6H9F2NO (±1.9 kJ/mol)

| isomer | relative enthalpy (kJ/mol) |
| --- | --- |
| CC(=O)N/C=C(\C)C(F)F | 0.0 |
| CC(=O)N/C=C\CC(F)F | 3.8 |
| CC(=O)NC/C=C/C(F)F | 29.0 |
| N#C[C@@H](CCCO)C(F)F | 54.6 |
| CN(/C=C/C=O)CC(F)F | 104.1 |
| COC/N=C/C=C/C(F)F | 171.9 |
| O/N=C(\CC(F)F)C1CC1 | 234.7 |
| O/N=C(\CC1CC1)C(F)F | 252.1 |

### C8H15OP (±0.8 kJ/mol)

| isomer | relative enthalpy (kJ/mol) |
| --- | --- |
| CP(C)/C=C(\CO)C1CC1 | 0.0 |
| CP(C)/C=C(/CO)C1CC1 | 0.0 |